Proton affinity by substituent, computed (isolated molecules, 298.15 K, from a machine-learned potential, ±2 kJ/mol)

| substituent | molecule | product | proton affinity (kJ/mol) |
| --- | --- | --- | --- |
| 4-cyanophenyl | N#Cc1ccc(CC(N)(C#N)C=O)cc1 | N#Cc1ccc(CC(N)(C#[NH+])C=O)cc1 | 776.8 |
| fluoromethyl | N#CC(N)(C=O)CCF | [NH+]#CC(N)(C=O)CCF | 778.6 |
| H | CC(N)(C#N)C=O | CC(N)(C#[NH+])C=O | 788.1 |
| 2-oxopropyl | CC(=O)CCC(N)(C#N)C=O | CC(=O)CCC(N)(C#[NH+])C=O | 789.3 |
| 4-aminophenyl | N#CC(N)(C=O)Cc1ccc(N)cc1 | [NH+]#CC(N)(C=O)Cc1ccc(N)cc1 | 816.3 |